**Conformers of C#CCC[C@@H](C)OC(=O)CC(N)=O, calculated (gas phase, atoms numbered as in the SMILES, hydrogens last, machine-learned potential, ±0.4 kJ/mol)**

conformer	shape	ΔE (kJ/mol)
1	C2-C3-C4-C5 -61°; C3-C4-C5-C6 179°; C4-C5-O7-C8 157°; C5-O7-C8-O9 -1°; O7-C8-C10-C11 144°; hydrogen bond N12-H···O9 2.00 Å	0.0
2	C2-C3-C4-C5 -77°; C3-C4-C5-C6 -68°; C4-C5-O7-C8 74°; C5-O7-C8-O9 6°; O7-C8-C10-C11 139°; hydrogen bond N12-H···O9 2.01 Å	0.8
3	C2-C3-C4-C5 -178°; C3-C4-C5-C6 178°; C4-C5-O7-C8 157°; C5-O7-C8-O9 -2°; O7-C8-C10-C11 145°; hydrogen bond N12-H···O9 2.00 Å	2.8
4	C2-C3-C4-C5 -179°; C3-C4-C5-C6 178°; C4-C5-O7-C8 157°; C5-O7-C8-O9 0°; O7-C8-C10-C11 -180°; hydrogen bond N12-H···O9 1.95 Å	3.9